Bond strengths (computed, isolated molecules, 298.15 K, machine-learned potential, ±2 kJ/mol)

CP(C)N1C=CC=CC1:

| bond | radicals formed | bond dissociation enthalpy (kJ/mol) |
| --- | --- | --- |
| C-H | CP(C)N1C=[C]C=CC1 + [H] | 484.0 |
| C-H | CP(C)N1C=CC=[C]C1 + [H] | 465.7 |
| C-H | CP(C)N1C=C[C]=CC1 + [H] | 464.2 |
| C-H | CP(C)N1[C]=CC=CC1 + [H] | 451.3 |
| C-H | [CH2]P(C)N1C=CC=CC1 + [H] | 407.1 |
| C-P | [CH3] + C[P]N1C=CC=CC1 | 294.7 |
| C-H | CP(C)N1[CH]C=CC=C1 + [H] | 288.1 |
| N-P | C[P]C + C1=CC[N]C=C1 | 231.2 |

N#CC1CCN(C=O)C1:

| bond | radicals formed | bond dissociation enthalpy (kJ/mol) |
| --- | --- | --- |
| C-C | [C]#N + O=CN1C[CH]CC1 | 490.8 |
| C-H | N#CC1[CH]CN(C=O)C1 + [H] | 418.0 |
| C-H | N#CC1CCN([C]=O)C1 + [H] | 393.7 |
| C-H | N#CC1[CH]N(C=O)CC1 + [H] | 385.7 |
| C-H | N#CC1C[CH]N(C=O)C1 + [H] | 383.3 |
| C-N | N#CC1CC[N]C1 + [CH]=O | 378.8 |
| C-H | N#C[C]1CCN(C=O)C1 + [H] | 377.8 |

OCCc1cnn[nH]1:

| bond | radicals formed | bond dissociation enthalpy (kJ/mol) |
| --- | --- | --- |
| C-H | OCCc1[c]nn[nH]1 + [H] | 499.6 |
| C-C | [CH2]CO + [c]1cnn[nH]1 | 481.9 |
| O-H | [O]CCc1cnn[nH]1 + [H] | 444.8 |
| N-H | OCCC1=CN=N[N]1 + [H] | 444.4 |
| C-O | [OH] + [CH2]Cc1cnn[nH]1 | 405.6 |
| C-H | O[CH]Cc1cnn[nH]1 + [H] | 403.4 |
| C-H | OC[CH]c1cnn[nH]1 + [H] | 375.9 |
| C-C | [CH2]O + [CH2]c1cnn[nH]1 | 325.3 |

NCCN=CCCl:

| bond | radicals formed | bond dissociation enthalpy (kJ/mol) |
| --- | --- | --- |
| N-H | [NH]CCN=CCCl + [H] | 420.0 |
| C-H | NCCN=[C]CCl + [H] | 416.6 |
| C-H | N[CH]CN=CCCl + [H] | 388.4 |
| C-C | [CH]=NCCN + [CH2]Cl | 368.5 |
| C-N | [NH2] + [CH2]CN=CCCl | 365.8 |
| C-H | NCCN=C[CH]Cl + [H] | 364.5 |
| C-H | NC[CH]N=CCCl + [H] | 362.3 |
| C-N | [CH2]CN + [N]=CCCl | 328.4 |
| C-Cl | [CH2]C=NCCN + [Cl] | 302.2 |
| C-C | [CH2]N + [CH2]N=CCCl | 300.7 |